Calculated positions (Å) and forces (eV/Å, ±0.009), distorted molecules. Atoms in the order of the SMILES, hydrogens last

CC#CC[C@@H](O)CN:

Energy above the relaxed shape: 5.173 eV

19
positions, forces
C -2.123 -0.138 -3.079 11.357 3.220 4.586
C -1.671 0.110 -1.531 1.818 -0.848 5.549
C -1.264 0.155 -0.266 -4.691 -0.546 -13.423
C -0.862 0.178 1.006 -0.140 -1.047 6.150
C 0.503 0.790 1.109 2.076 4.150 2.425
O 0.899 0.953 2.567 -1.333 0.583 -2.256
C 1.792 0.026 0.443 -6.874 8.419 -5.144
N 1.895 -1.028 1.152 3.636 -11.732 1.809
H -2.660 0.636 -3.143 -4.172 5.815 -1.718
H -1.054 -0.008 -3.583 -2.749 -0.581 0.422
H -2.585 -0.942 -3.160 -3.641 -7.285 -0.922
H -1.675 0.687 1.721 2.012 -0.739 -1.344
H -0.841 -0.900 1.375 0.084 1.063 -0.091
H 0.383 1.922 0.768 0.529 -2.376 0.310
H 1.247 0.088 2.713 0.622 -1.041 0.609
H 2.562 0.770 0.449 0.653 -0.049 0.165
H 1.281 -0.024 -0.573 1.593 -0.413 0.223
H 1.220 -1.881 0.772 2.146 2.889 1.313
H 2.916 -1.436 0.881 -2.928 0.520 1.339

CCC/C=N\C:

Energy above the relaxed shape: 5.892 eV

17
positions, forces
C -1.613 -0.139 0.373 -8.428 -1.866 -0.484
C -1.329 0.393 -0.880 4.642 6.317 -1.000
C 0.287 0.290 -1.128 -4.830 -1.934 4.756
C 0.994 0.977 -0.148 0.644 9.232 2.446
N 1.546 0.800 0.974 0.319 -5.004 -0.865
C 1.733 -0.797 1.011 10.320 3.284 0.222
H -1.320 -0.097 1.314 2.587 2.310 3.876
H -2.916 0.238 0.480 3.441 -1.609 0.176
H -1.626 -1.178 0.324 -0.588 -2.362 -0.492
H -1.648 1.492 -0.781 0.805 -1.179 -0.951
H -1.731 0.009 -1.748 -1.375 -1.248 -1.234
H 0.373 -0.717 -0.912 0.602 -2.415 -0.022
H 0.562 0.436 -2.022 1.870 1.552 -6.740
H 0.928 2.325 -0.140 -0.282 -3.486 -1.048
H 0.942 -1.309 1.253 -4.248 -2.767 1.420
H 2.718 -0.870 1.913 -3.346 -0.237 -2.413
H 2.366 -1.259 0.041 -2.133 1.412 2.356

C#CCC[C@@H](C=O)C(C)(C)C:

Energy above the relaxed shape: 6.466 eV

27
positions, forces
C 2.816 2.248 -1.659 -2.670 -8.124 -0.326
C 2.507 1.026 -1.627 1.800 6.312 -0.431
C 2.075 -0.274 -1.807 -0.251 -5.279 3.932
C 1.198 -0.817 -0.446 -1.791 6.846 -4.990
C -0.219 -0.009 -0.414 7.161 1.423 -1.628
C -0.939 -0.194 -1.642 -1.161 -8.673 -2.311
O -1.003 -1.368 -2.322 1.089 5.514 2.979
C -0.718 -0.126 0.933 -9.323 2.420 -5.717
C -1.157 -1.442 1.200 0.599 -5.082 4.066
C -0.020 0.549 1.838 4.419 0.723 10.507
C -2.135 0.869 0.826 -1.686 -6.968 -1.205
H 3.233 3.105 -1.449 1.732 4.042 0.752
H 2.854 -1.085 -1.607 -0.123 1.460 -1.064
H 1.587 -0.511 -2.729 -0.510 0.021 -0.309
H 1.615 -0.734 0.460 2.326 0.899 2.795
H 0.863 -1.704 -0.525 -1.405 -6.785 -1.424
H 0.252 1.012 -0.511 -1.031 -0.211 0.112
H -1.734 0.400 -1.857 -1.854 2.461 -1.006
H -1.872 -1.926 0.563 0.290 0.098 -1.280
H -0.134 -2.069 1.287 -2.532 0.610 -0.066
H -1.764 -1.637 2.198 1.670 0.934 -1.316
H 0.423 1.526 1.817 -0.586 0.693 -1.063
H 0.886 -0.063 2.148 -0.608 0.447 -0.106
H -0.649 0.491 2.923 1.604 0.403 -2.650
H -2.549 0.810 1.770 -0.706 0.322 2.141
H -1.849 1.770 0.563 1.165 4.447 -1.383
H -3.033 0.416 0.156 2.381 1.046 0.992